**Reaction thermochemistry (calculated, isolated molecules, 298.15 K, ±0.7 kcal/mol)**

reaction,type,heat of reaction (kcal/mol),Gibbs energy of reaction (kcal/mol)
N#Cc1cnc(S)cn1 + ClCl → N#Cc1cnc(S)c(Cl)n1 + Cl,chlorination of the aromatic ring,-29.3,-28.5
N#Cc1cnccn1 + O[N+](=O)[O-] → N#Cc1cnc([N+](=O)[O-])cn1 + O,nitration of the aromatic ring with nitric acid,-23.8,-22.6
NC(=O)c1cnc(C(=O)O)cn1 + CO → COC(=O)c1cnc(C(N)=O)cn1 + O,esterification with methanol,-3.0,-2.1
NC(=O)c1cnc(C2CC2)cn1 + [H][H] → CCCc1cnc(C(N)=O)cn1,opening of the three-membered ring with hydrogen,-34.0,-26.4
NC(=O)c1cnc(Cc2ccccc2)cn1 + ClCl → NC(=O)c1cnc(C(Cl)c2ccccc2)cn1 + Cl,chlorination of a saturated carbon,-26.8,-26.1
NC(=O)c1cnc(Cl)cn1 + ClCl → NC(=O)c1cnc(Cl)c(Cl)n1 + Cl,chlorination of the aromatic ring,-27.7,-27.1